# Geometry and vibrations of C#CCc1nccc(C(=C)C)n1, C10H10N2 (computed, isolated molecules, Å, at the energy minimum)

22
C#CCc1nccc(C(=C)C)n1 C10H10N2
C 1.3480 -3.5970 2.1050
C 0.9989 -2.4726 2.3590
C 0.5638 -1.1063 2.6469
C -0.2421 -0.5429 1.5021
N -1.5638 -0.7484 1.5452
C -2.2494 -0.2661 0.5115
C -1.6476 0.4071 -0.5410
C -0.2659 0.5761 -0.4870
C 0.4771 1.2853 -1.5522
C 1.8096 1.3851 -1.4881
C -0.3106 1.8712 -2.6870
N 0.4331 0.0923 0.5524
H 1.6556 -4.5887 1.8857
H -0.0528 -1.1037 3.5438
H 1.4350 -0.4744 2.8091
H -3.3204 -0.4233 0.5296
H -2.2377 0.7839 -1.3612
H 2.3548 0.9514 -0.6641
H 2.3591 1.9006 -2.2627
H 0.3538 2.3719 -3.3864
H -0.8578 1.1000 -3.2310
H -1.0408 2.5985 -2.3294

Vibrational wavenumbers, cm⁻¹: 17, 44, 88, 142, 192, 210, 240, 305, 328, 380, 392, 402, 474, 498, 538, 606, 643, 655, 674, 728, 771, 823, 868, 902, 938, 959, 960, 982, 1008, 1011, 1030, 1070, 1129, 1190, 1199, 1246, 1287, 1334, 1353, 1410, 1436, 1446, 1469, 1484, 1493, 1506, 1593, 1622, 1686, 2180, 3034, 3073, 3095, 3128, 3135, 3159, 3177, 3227, 3259, 3467
Zero-point energy: 4.754 eV
Entropy at 298.15 K (vibrations below 60 cm^-1 counted as 60): 438.0 J/(mol K)
Rotational constants (GHz): 1.709, 0.599, 0.487